Cube of single atoms of Ca and F, Ca12F6, calculated:

Start (Å):
Ca -0.02 0.01 0.06
F 4.48 0.00 -0.02
Ca 4.75 1.93 -0.00
Ca 4.79 4.29 0.13
Ca 2.99 4.77 -0.05
Ca 0.84 4.68 -0.05
F 0.02 3.28 0.03
Ca 0.07 -0.05 3.63
Ca 3.33 -0.05 4.70
F 4.83 0.83 4.80
Ca 4.83 3.04 4.94
F 4.18 4.74 4.79
F 1.97 4.68 4.68
Ca 0.03 4.49 4.79
Ca -0.06 2.19 4.81
Ca 4.77 0.02 2.36
Ca 4.73 4.74 2.33
F -0.09 4.84 2.37

Relaxed: Ca12F6
Energy released: 707 kcal/mol, ±2%

Relaxed positions (Å):
Ca 0.58 1.50 2.16
F 4.66 0.21 0.58
Ca 4.17 2.25 0.11
Ca 6.10 5.57 -0.33
Ca 3.20 4.99 -2.37
Ca 0.78 4.71 0.47
F -0.16 2.80 0.66
Ca 0.40 -1.85 3.88
Ca 3.32 -0.98 5.67
F 4.46 0.10 4.07
Ca 3.59 2.19 4.16
F 4.65 4.03 4.14
F 2.35 6.19 4.01
Ca 0.54 5.07 4.14
Ca 0.29 1.46 5.81
Ca 3.71 -0.86 2.16
Ca 3.96 5.51 2.76
F -0.17 5.56 2.19

Heated to 2200 K, 1.5 ps at each temperature: Ca11F6 and Ca

Fish of single atoms of S and Zn, Zn7S8:

Start (Å):
Zn (6.35, -0.13, -0.10); Zn (4.42, 0.98, -0.05); S (2.36, 2.05, -0.01); Zn (0.46, 2.98, -0.04); Zn (-1.44, 1.85, -0.03); S (-2.98, 0.37, -0.10); S (-4.68, -1.09, -0.01); Zn (-6.34, -2.20, 0.01); S (-6.34, -0.00, 0.01); S (-6.21, 2.20, -0.07); Zn (-4.74, 1.03, 0.03); S (-1.42, -1.96, 0.04); S (0.37, -3.01, 0.06); Zn (2.33, -2.02, 0.03); S (4.38, -1.01, 0.00)

Relaxed: Zn7S8
Energy released: 1833 kJ/mol, ±2%

Heated to 2200 K, 1.5 ps at each temperature: Zn6S8 and Zn